## Bond dissociation enthalpy by substituent, computed (isolated molecules, 298.15 K, machine-learned potential, ±0.4 kcal/mol)

substituent: molecule, product, bond dissociation enthalpy (kcal/mol)
fluoro: CCC(C)(C)CF, CC[C](C)CF + [CH3], 87.4
H: CCC(C)(C)C, CC[C](C)C + [CH3], 87.0
hydroxy: CCC(C)(C)CO, CC[C](C)CO + [CH3], 87.4
methyl: CCC(C)(C)CC, CC[C](C)CC + [CH3], 86.8
tert-butyl: CCC(C)(C)CC(C)(C)C, CC[C](C)CC(C)(C)C + [CH3], 80.9
bromo: CCC(C)(C)CBr, CC[C](C)CBr + [CH3], 82.7
chloro: CCC(C)(C)CCl, CC[C](C)CCl + [CH3], 85.2
ethynyl: C#CCC(C)(C)CC, C#CC[C](C)CC + [CH3], 88.4
methoxy: CCC(C)(C)COC, CC[C](C)COC + [CH3], 88.1
benzyl: CCC(C)(C)CCc1ccccc1, CC[C](C)CCc1ccccc1 + [CH3], 86.2
acetyl: CCC(C)(C)CC(C)=O, CC[C](C)CC(C)=O + [CH3], 85.8
cyclopropyl: CCC(C)(C)CC1CC1, CC[C](C)CC1CC1 + [CH3], 86.8